Computed interaction energies (gas phase, molecules kept rigid in the shapes that they have in contact, zero with the same shapes far apart, ±0.004 eV):

NCN and Oc1ccccc1 (phenol), N···H

distance (Å): interaction energy (eV)
1.43: -0.192
1.63: -0.448
1.83: -0.503
2.03: -0.473
2.23: -0.413
2.53: -0.314
2.83: -0.232
3.33: -0.138
3.83: -0.084
4.83: -0.035
5.83: -0.017
7.83: -0.006

C/C=C/CC and CC(=O)O (acetic acid), C···H

1.91: -0.122
2.11: -0.224
2.31: -0.248
2.51: -0.235
2.71: -0.206
3.01: -0.157
3.31: -0.114
3.81: -0.065
4.31: -0.036
5.31: -0.012
6.31: -0.005
8.31: -0.001

FC1=CCCC1 and CCl (chloromethane), C···Cl

3.31: -0.070
3.51: -0.136
3.71: -0.151
3.91: -0.142
4.11: -0.125
4.41: -0.097
4.71: -0.074
5.21: -0.046
5.71: -0.030
6.71: -0.014
7.71: -0.008
9.71: -0.003